# Effects of one substituent (calculated, gas phase, 298.15 K, ±0.03 eV)

## Bond dissociation enthalpy

substituent,molecule,product,bond dissociation enthalpy (eV)
methoxy,COc1ccc2cccc(OC)c2c1,COc1ccc2cc[c]c(OC)c2c1 + [H],4.888
tert-butyl,COc1cccc2ccc(C(C)(C)C)cc12,COc1[c]ccc2ccc(C(C)(C)C)cc12 + [H],4.888
isopropyl,COc1cccc2ccc(C(C)C)cc12,COc1[c]ccc2ccc(C(C)C)cc12 + [H],4.889
ethyl,CCc1ccc2cccc(OC)c2c1,CCc1ccc2cc[c]c(OC)c2c1 + [H],4.889
methyl,COc1cccc2ccc(C)cc12,COc1[c]ccc2ccc(C)cc12 + [H],4.890
acetamido,COc1cccc2ccc(NC(C)=O)cc12,COc1[c]ccc2ccc(NC(C)=O)cc12 + [H],4.891
formyl,COc1cccc2ccc(C=O)cc12,COc1[c]ccc2ccc(C=O)cc12 + [H],4.902
nitro,COc1cccc2ccc([N+](=O)[O-])cc12,COc1[c]ccc2ccc([N+](=O)[O-])cc12 + [H],4.911

substituent,molecule,product,bond dissociation enthalpy (eV)
dimethylamino,CN(C)c1ccc2cc(O)oc2c1,CN(C)c1[c]cc2cc(O)oc2c1 + [H],4.834
cyclopropyl,Oc1cc2ccc(C3CC3)cc2o1,Oc1cc2c[c]c(C3CC3)cc2o1 + [H],4.877
methylthio,CSc1ccc2cc(O)oc2c1,CSc1[c]cc2cc(O)oc2c1 + [H],4.877
methyl,Cc1ccc2cc(O)oc2c1,Cc1[c]cc2cc(O)oc2c1 + [H],4.898
acetamido,CC(=O)Nc1ccc2cc(O)oc2c1,CC(=O)Nc1[c]cc2cc(O)oc2c1 + [H],4.915
ethynyl,C#Cc1ccc2cc(O)oc2c1,C#Cc1[c]cc2cc(O)oc2c1 + [H],4.957
trifluoromethyl,Oc1cc2ccc(C(F)(F)F)cc2o1,Oc1cc2c[c]c(C(F)(F)F)cc2o1 + [H],4.965
cyano,N#Cc1ccc2cc(O)oc2c1,N#Cc1[c]cc2cc(O)oc2c1 + [H],4.980

## Hydrogenation of the C#C bond to C=C with [H][H]

substituent,molecule,product,reaction enthalpy (eV)
acetoxy,CC(=O)OCC#CCCN,CC(=O)OCC=CCCN,-1.768
trifluoromethyl,NCCC#CCC(F)(F)F,NCCC=CCC(F)(F)F,-1.762
methoxy,COCC#CCCN,COCC=CCCN,-1.729
acetyl,CC(=O)CC#CCCN,CC(=O)CC=CCCN,-1.724
methoxycarbonyl,COC(=O)CC#CCCN,COC(=O)CC=CCCN,-1.719
methyl,CCC#CCCN,CCC=CCCN,-1.659
ethyl,CCCC#CCCN,CCCC=CCCN,-1.650
isopropyl,CC(C)CC#CCCN,CC(C)CC=CCCN,-1.639